# Computed conformers (gas phase, atoms numbered as in the SMILES, hydrogens last, ±0.1 kcal/mol)

## F[C@H]1C[C@H]1/C=C\c1cccs1

conformer: shape | relative energy (kcal/mol)
1: C3-C4-C5-C6 -103°; C5-C6-C7-C8 -173° | 0.00
2: C3-C4-C5-C6 -123°; C5-C6-C7-C8 30° | 0.53
3: C3-C4-C5-C6 -157°; C5-C6-C7-C8 -36° | 0.93

## F[C@H]1C[C@@H]1/C=C/c1cccs1

1: C3-C4-C5-C6 17°; C5-C6-C7-C8 -177° | 0.00
2: C3-C4-C5-C6 14°; C5-C6-C7-C8 14° | 1.09

## F[C@H]1C[C@@H]1/C=C\c1cccs1

1: C3-C4-C5-C6 95°; C5-C6-C7-C8 175° | 0.00
2: C3-C4-C5-C6 -160°; C5-C6-C7-C8 -175° | 0.02
3: C3-C4-C5-C6 178°; C5-C6-C7-C8 27° | 0.15
4: C3-C4-C5-C6 -129°; C5-C6-C7-C8 -15° | 0.57